Geometry, calculated (gas phase, Å, at the energy minimum)

C=C[C@@H](O/C=C/Oc1ccccc1)C1CCC1, C15H18O2

Rotational constants (GHz): 1.374, 0.156, 0.148

35
C=C[C@@H](O/C=C/Oc1ccccc1)C1CCC1 C15H18O2
C 1.898 1.096 2.212
C 0.791 1.461 1.569
C 0.761 1.844 0.123
O -0.185 1.047 -0.599
C 0.182 -0.257 -0.731
C -0.724 -1.206 -0.949
O -0.302 -2.472 -1.286
C -0.892 -3.516 -0.624
C -0.700 -4.777 -1.182
C -1.250 -5.890 -0.565
C -1.995 -5.753 0.605
C -2.175 -4.492 1.154
C -1.622 -3.364 0.549
C 0.349 3.280 -0.082
C 1.329 4.381 0.378
C 0.958 5.176 -0.895
C 0.432 3.860 -1.510
H 2.849 1.038 1.698
H 1.888 0.849 3.264
H -0.160 1.509 2.089
H 1.756 1.691 -0.315
H 1.242 -0.483 -0.711
H -1.790 -1.021 -0.961
H -0.124 -4.862 -2.093
H -1.100 -6.867 -1.001
H -2.425 -6.622 1.081
H -2.745 -4.375 2.065
H -1.745 -2.388 0.993
H -0.644 3.437 0.344
H 1.158 4.844 1.346
H 2.358 4.021 0.336
H 1.757 5.696 -1.416
H 0.147 5.875 -0.701
H 1.206 3.350 -2.085
H -0.482 3.891 -2.098

C=C[C@@H](O/C=C\Oc1ccccc1)[C@@H]1CO1, C13H14O3

Rotational constants (GHz): 1.132, 0.282, 0.260

30
C=C[C@@H](O/C=C\Oc1ccccc1)[C@@H]1CO1 C13H14O3
C -1.245 -1.109 -0.588
C -0.141 -1.841 -0.714
C 1.151 -1.298 -1.236
O 2.231 -1.622 -0.342
C 2.205 -1.122 0.918
C 1.648 -0.008 1.398
O 1.018 0.935 0.623
C -0.084 1.551 1.159
C -0.444 2.766 0.583
C -1.570 3.433 1.044
C -2.333 2.898 2.079
C -1.963 1.684 2.643
C -0.841 0.998 2.185
C 1.561 -1.911 -2.548
C 0.585 -2.218 -3.588
O 1.167 -3.258 -2.795
H -1.257 -0.057 -0.841
H -2.166 -1.542 -0.222
H -0.133 -2.893 -0.454
H 1.085 -0.216 -1.359
H 2.778 -1.729 1.603
H 1.749 0.225 2.449
H 0.166 3.169 -0.213
H -1.848 4.377 0.597
H -3.207 3.422 2.438
H -2.553 1.256 3.440
H -0.574 0.038 2.601
H 2.581 -1.687 -2.838
H 0.897 -2.207 -4.624
H -0.464 -2.036 -3.395